# Calculated bond lengths and angles (isolated molecules, atoms numbered as in the SMILES, hydrogens last)

## NC(=O)/C=C/C=C\C=O

| bond | length (Å) |
| --- | --- |
| N1-C2 | 1.359 |
| C2=O3 | 1.217 |
| C2-C4 | 1.487 |
| C4=C5 | 1.340 |
| C5-C6 | 1.449 |
| C6=C7 | 1.348 |
| C7-C8 | 1.468 |
| C8=O9 | 1.213 |

| angle | value (degrees) |
| --- | --- |
| N1-C2-O3 | 122.6 |
| N1-C2-C4 | 114.6 |
| O3-C2-C4 | 122.8 |
| C2-C4-C5 | 120.1 |
| C4-C5-C6 | 122.1 |
| C5-C6-C7 | 126.5 |
| C6-C7-C8 | 125.0 |
| C7-C8-O9 | 122.2 |

## NC(=O)/C=C\C=C/C=O

| bond | length (Å) |
| --- | --- |
| N1-C2 | 1.361 |
| C2=O3 | 1.219 |
| C2-C4 | 1.488 |
| C4=C5 | 1.346 |
| C5-C6 | 1.453 |
| C6=C7 | 1.350 |
| C7-C8 | 1.466 |
| C8=O9 | 1.214 |

| angle | value (degrees) |
| --- | --- |
| N1-C2-O3 | 121.7 |
| N1-C2-C4 | 113.4 |
| O3-C2-C4 | 124.9 |
| C2-C4-C5 | 126.1 |
| C4-C5-C6 | 126.0 |
| C5-C6-C7 | 124.9 |
| C6-C7-C8 | 125.9 |
| C7-C8-O9 | 122.5 |

## NC(=O)/C=C/C=C/Cl

| bond | length (Å) |
| --- | --- |
| N1-C2 | 1.361 |
| C2=O3 | 1.217 |
| C2-C4 | 1.485 |
| C4=C5 | 1.340 |
| C5-C6 | 1.446 |
| C6=C7 | 1.337 |
| C7-Cl8 | 1.718 |

| angle | value (degrees) |
| --- | --- |
| N1-C2-O3 | 122.3 |
| N1-C2-C4 | 114.6 |
| O3-C2-C4 | 123.1 |
| C2-C4-C5 | 120.0 |
| C4-C5-C6 | 123.7 |
| C5-C6-C7 | 121.4 |
| C6-C7-Cl8 | 122.6 |

## NC(=O)/C=C\C=C/Cl

| bond | length (Å) |
| --- | --- |
| N1-C2 | 1.362 |
| C2=O3 | 1.220 |
| C2-C4 | 1.485 |
| C4=C5 | 1.345 |
| C5-C6 | 1.447 |
| C6=C7 | 1.338 |
| C7-Cl8 | 1.726 |

| angle | value (degrees) |
| --- | --- |
| N1-C2-O3 | 121.5 |
| N1-C2-C4 | 113.7 |
| O3-C2-C4 | 124.8 |
| C2-C4-C5 | 125.5 |
| C4-C5-C6 | 126.4 |
| C5-C6-C7 | 124.1 |
| C6-C7-Cl8 | 124.3 |